**Isomers (calculated, gas phase, 298.15 K)**

C17H16N2O2S2 (±4 kJ/mol)

isomer: relative enthalpy (kJ/mol)
CN(c1cccc(S)c1)c1ccc2c(S(C)(=O)=O)nccc2c1: 77
O=S(=O)(Nc1cccc2c1ccc1ccccc12)[C@H]1CNCS1: 0

C8H11F3OS (±1 kJ/mol)

C=C[C@H](COC)S/C=C\C(F)(F)F: 8
C=C[C@H](COC)S/C=C/C(F)(F)F: 0

C8H15NO3 (±0.9 kJ/mol)

CC(C)(C)/C(CCC(=O)O)=N\O: 14
CC(C)(C)/C(CCC(=O)O)=N/O: 0

C8H14N2 (±0.8 kJ/mol)

CN(C)[C@H]1CC[C@H]1CC#N: 1
CN(C)[C@H]1CC[C@@H]1CC#N: 0